Conformers of COc1cc(Cc2ccccc2)c(C#N)o1, calculated (gas phase, atoms numbered as in the SMILES, hydrogens last, ±0.1 kcal/mol)

| conformer | shape | ΔE (kcal/mol) |
| --- | --- | --- |
| 1 | C1-O2-C3-C4 0°; C4-C5-C6-C7 59°; C5-C6-C7-C8 68° | 0.00 |
| 2 | C1-O2-C3-C4 -1°; C4-C5-C6-C7 61°; C5-C6-C7-C8 74° | 0.02 |
| 3 | C1-O2-C3-C4 180°; C4-C5-C6-C7 -60°; C5-C6-C7-C8 104° | 0.87 |
| 4 | C1-O2-C3-C4 0°; C4-C5-C6-C7 -3°; C5-C6-C7-C8 90° | 0.99 |